## Vibrations of C/C=C/C=C/C=C\C(=O)O, C8H10O2 (calculated, gas phase, harmonic)

Vibrational wavenumbers, cm⁻¹: 42, 69, 76, 117, 175, 178, 240, 290, 297, 305, 421, 469, 499, 583, 610, 722, 746, 802, 837, 895, 904, 941, 968, 1001, 1040, 1064, 1104, 1127, 1159, 1196, 1235, 1270, 1323, 1329, 1332, 1347, 1418, 1466, 1488, 1499, 1629, 1668, 1699, 1786, 3033, 3093, 3122, 3136, 3143, 3149, 3152, 3212, 3213, 3777
Zero-point energy: 102.1 kcal/mol
Entropy at 298.15 K (vibrations below 60 cm^-1 counted as 60): 431.3 J/(mol K)
Rotational constants (GHz): 4.982, 0.401, 0.372